**Bond dissociation enthalpies, calculated (gas phase, 298.15 K, from a machine-learned potential, ±2 kJ/mol)**

CCc1cncc(C(C)(C)C)c1

bond: radicals formed | bond dissociation enthalpy (kJ/mol)
C-C: CCc1cncc([C](C)C)c1 + methyl radical ([CH3]) | 318
C-C: methyl radical ([CH3]) + [CH2]c1cncc(C(C)(C)C)c1 | 325
C-H: C[CH]c1cncc(C(C)(C)C)c1 + hydrogen atom ([H]) | 365
C-C: CCc1c[c]cnc1 + tert-butyl radical (C[C](C)C) | 413
C-H: [CH2]Cc1cncc(C(C)(C)C)c1 + hydrogen atom ([H]) | 425
C-H: [CH2]C(C)(C)c1cncc(CC)c1 + hydrogen atom ([H]) | 428
C-C: ethyl radical ([CH2]C) + CC(C)(C)c1c[c]cnc1 | 429
C-H: CCc1cn[c]c(C(C)(C)C)c1 + hydrogen atom ([H]) | 441
C-H: CCc1[c]ncc(C(C)(C)C)c1 + hydrogen atom ([H]) | 447
C-H: CCc1[c]c(C(C)(C)C)cnc1 + hydrogen atom ([H]) | 462

CCc1cncc(C(C)=O)c1

C-C: methyl radical ([CH3]) + [CH2]c1cncc(C(C)=O)c1 | 328
C-C: CCc1cncc([C]=O)c1 + methyl radical ([CH3]) | 358
C-H: C[CH]c1cncc(C(C)=O)c1 + hydrogen atom ([H]) | 367
C-H: [CH2]C(=O)c1cncc(CC)c1 + hydrogen atom ([H]) | 404
C-C: CCc1c[c]cnc1 + acetyl radical (C[C]=O) | 410
C-H: [CH2]Cc1cncc(C(C)=O)c1 + hydrogen atom ([H]) | 426
C-C: ethyl radical ([CH2]C) + CC(=O)c1c[c]cnc1 | 432
C-H: CCc1cn[c]c(C(C)=O)c1 + hydrogen atom ([H]) | 445
C-H: CCc1[c]ncc(C(C)=O)c1 + hydrogen atom ([H]) | 448
C-H: CCc1[c]c(C(C)=O)cnc1 + hydrogen atom ([H]) | 467